Calculated geometry and vibrations (isolated molecules, Å, at the energy minimum)

C=Cc1ccc2ccc(C)nc2c1, C12H11N:

Vibrational wavenumbers, cm⁻¹: 44, 62, 119, 122, 175, 260, 284, 290, 372, 411, 437, 468, 476, 536, 561, 634, 638, 689, 724, 774, 790, 792, 808, 856, 918, 923, 952, 965, 976, 992, 1018, 1030, 1044, 1060, 1137, 1166, 1194, 1236, 1249, 1286, 1330, 1338, 1381, 1406, 1412, 1435, 1469, 1490, 1494, 1496, 1554, 1602, 1652, 1663, 1684, 3042, 3105, 3155, 3157, 3163, 3175, 3176, 3189, 3196, 3202, 3248
Zero-point energy: 122.5 kcal/mol
Entropy at 298.15 K (vibrations below 60 cm^-1 counted as 60): 433.7 J/(mol K)
Rotational constants (GHz): 2.240, 0.470, 0.389

24
C12H11N
C 3.12 -0.60 -3.29
C 1.89 -0.25 -2.91
C 1.37 -0.26 -1.53
C 2.16 -0.69 -0.43
C 1.65 -0.69 0.84
C 0.32 -0.26 1.08
C -0.27 -0.24 2.37
C -1.56 0.18 2.50
C -2.28 0.60 1.35
C -3.70 1.06 1.50
N -1.76 0.59 0.14
C -0.47 0.16 -0.00
C 0.08 0.16 -1.30
H 3.40 -0.55 -4.34
H 3.88 -0.93 -2.60
H 1.18 0.08 -3.66
H 3.17 -1.03 -0.60
H 2.25 -1.02 1.67
H 0.31 -0.56 3.23
H -2.04 0.21 3.47
H -3.76 1.92 2.17
H -4.32 0.27 1.92
H -4.09 1.35 0.53
H -0.55 0.49 -2.12

NNc1[nH]cnc1[N+](=O)[O-], C3H5N5O2:

Vibrational wavenumbers, cm⁻¹: 75, 137, 178, 195, 248, 310, 336, 414, 456, 580, 621, 652, 677, 692, 777, 780, 812, 854, 950, 985, 1065, 1123, 1172, 1266, 1315, 1323, 1385, 1404, 1422, 1505, 1557, 1580, 1656, 1708, 3273, 3480, 3554, 3589, 3658
Zero-point energy: 68.3 kcal/mol
Entropy at 298.15 K (vibrations below 60 cm^-1 counted as 60): 380.5 J/(mol K)
Rotational constants (GHz): 2.102, 1.263, 0.797

15
C3H5N5O2
N 0.93 1.66 1.48
N 0.75 0.29 1.17
C 0.16 0.05 -0.04
N 0.24 0.92 -1.08
C -0.39 0.33 -2.16
N -0.85 -0.85 -1.87
C -0.52 -1.03 -0.55
N -0.87 -2.18 0.19
O -0.51 -2.18 1.38
O -1.50 -3.08 -0.34
H 1.80 1.75 1.98
H 0.18 1.99 2.07
H 0.40 -0.33 1.89
H 0.65 1.84 -1.01
H -0.47 0.83 -3.11

CCc1c[nH]cc1[C@](C)(CSC)[C@H](NO)[C@H](Cl)[C@H]1CCSC1, C16H27ClN2OS2:

Vibrational wavenumbers, cm⁻¹: 30, 32, 50, 52, 60, 68, 84, 93, 102, 122, 125, 148, 166, 167, 181, 197, 205, 224, 241, 247, 259, 274, 285, 296, 307, 327, 333, 343, 357, 405, 438, 475, 476, 490, 522, 545, 581, 624, 640, 643, 681, 699, 705, 723, 746, 763, 777, 785, 804, 817, 832, 844, 860, 897, 905, 908, 915, 932, 971, 994, 998, 1003, 1011, 1024, 1056, 1059, 1074, 1083, 1089, 1104, 1111, 1117, 1135, 1145, 1162, 1181, 1189, 1194, 1237, 1241, 1252, 1259, 1269, 1286, 1294, 1305, 1307, 1322, 1331, 1346, 1350, 1354, 1357, 1366, 1386, 1394, 1404, 1409, 1416, 1459, 1470, 1485, 1488, 1490, 1494, 1498, 1507, 1508, 1511, 1514, 1519, 1526, 1558, 1612, 3014, 3039, 3041, 3045, 3048, 3052, 3054, 3064, 3069, 3071, 3074, 3106, 3113, 3116, 3122, 3126, 3127, 3128, 3130, 3144, 3151, 3153, 3268, 3277, 3471, 3692, 3820
Zero-point energy: 262.4 kcal/mol
Entropy at 298.15 K (vibrations below 60 cm^-1 counted as 60): 698.1 J/(mol K)
Rotational constants (GHz): 0.375, 0.134, 0.121

49
C16H27ClN2OS2
C -1.57 -1.70 3.36
C -1.11 -1.12 2.03
C -1.51 0.32 1.84
C -2.10 1.10 2.81
N -2.33 2.34 2.28
C -1.89 2.38 0.99
C -1.38 1.14 0.66
C -0.86 0.76 -0.71
C -0.80 1.98 -1.63
C -1.84 -0.28 -1.32
S -3.55 0.26 -1.55
C -4.30 -0.10 0.05
C 0.57 0.11 -0.53
N 1.36 0.69 0.57
O 1.67 2.06 0.21
C 1.50 0.09 -1.76
Cl 0.79 -0.91 -3.08
C 2.90 -0.43 -1.44
C 2.98 -1.86 -0.92
C 4.47 -2.16 -0.77
S 5.30 -1.37 -2.19
C 3.85 -0.35 -2.64
H -1.27 -2.74 3.45
H -2.66 -1.65 3.45
H -1.14 -1.16 4.20
H -1.51 -1.73 1.22
H -0.02 -1.22 1.97
H -2.37 0.87 3.82
H -2.73 3.11 2.77
H -1.99 3.27 0.39
H -0.12 2.73 -1.25
H -1.80 2.41 -1.72
H -0.49 1.68 -2.63
H -1.51 -0.53 -2.33
H -1.85 -1.20 -0.75
H -4.05 -1.12 0.37
H -5.38 -0.05 -0.11
H -4.01 0.61 0.82
H 0.42 -0.93 -0.22
H 0.72 0.81 1.35
H 2.60 2.12 0.43
H 1.57 1.09 -2.18
H 3.30 0.23 -0.66
H 2.47 -1.97 0.03
H 2.53 -2.53 -1.65
H 4.68 -3.23 -0.79
H 4.86 -1.74 0.15
H 3.39 -0.75 -3.54
H 4.18 0.67 -2.82